Vibrations, computed (gas phase, harmonic)

**C=C/C=C(/C(=O)c1ccccc1)P(C)C, C13H15OP**

Vibrational wavenumbers, cm⁻¹: 26, 42, 51, 75, 126, 139, 158, 161, 178, 206, 212, 240, 245, 284, 316, 348, 368, 413, 436, 446, 552, 624, 652, 671, 676, 698, 702, 722, 730, 806, 829, 833, 868, 893, 934, 937, 953, 957, 971, 977, 1000, 1013, 1016, 1033, 1046, 1093, 1106, 1175, 1195, 1209, 1285, 1310, 1315, 1326, 1330, 1340, 1351, 1448, 1461, 1473, 1479, 1481, 1488, 1524, 1604, 1626, 1645, 1670, 1698, 3035, 3036, 3121, 3122, 3124, 3136, 3144, 3145, 3180, 3183, 3192, 3200, 3207, 3212, 3242
Zero-point energy: 636.9 kJ/mol
Entropy at 298.15 K (vibrations below 60 cm^-1 counted as 60): 529.1 J/(mol K)
Rotational constants (GHz): 0.768, 0.359, 0.284

**C=C/C=C(\C(=O)c1ccccc1)P(C)C, C13H15OP**

Vibrational wavenumbers, cm⁻¹: 23, 34, 42, 74, 109, 136, 153, 164, 170, 207, 218, 242, 257, 281, 301, 341, 380, 410, 431, 441, 539, 623, 640, 675, 688, 700, 706, 722, 738, 792, 833, 868, 881, 895, 929, 930, 944, 955, 962, 974, 1002, 1016, 1016, 1017, 1043, 1065, 1101, 1175, 1192, 1208, 1253, 1316, 1327, 1330, 1332, 1346, 1356, 1454, 1461, 1466, 1479, 1481, 1483, 1525, 1620, 1628, 1646, 1680, 1707, 3028, 3033, 3114, 3124, 3127, 3136, 3136, 3148, 3165, 3183, 3192, 3200, 3208, 3212, 3246
Zero-point energy: 636.3 kJ/mol
Entropy at 298.15 K (vibrations below 60 cm^-1 counted as 60): 530.3 J/(mol K)
Rotational constants (GHz): 0.682, 0.412, 0.324

**C=C/C=C(/C(=O)c1ccccc1)[Si](C)(C)C, C14H18OSi**

Vibrational wavenumbers, cm⁻¹: 21, 36, 50, 70, 103, 122, 145, 150, 157, 167, 171, 178, 202, 215, 236, 246, 256, 294, 342, 355, 413, 429, 443, 537, 617, 625, 656, 667, 685, 687, 701, 703, 709, 723, 762, 781, 814, 823, 865, 868, 869, 880, 937, 954, 960, 976, 1000, 1013, 1017, 1021, 1046, 1092, 1105, 1174, 1195, 1209, 1283, 1286, 1293, 1294, 1323, 1330, 1350, 1355, 1449, 1455, 1463, 1465, 1468, 1477, 1481, 1483, 1525, 1604, 1626, 1646, 1669, 1689, 3026, 3027, 3028, 3102, 3104, 3107, 3111, 3118, 3127, 3134, 3147, 3183, 3192, 3200, 3207, 3210, 3212, 3246
Zero-point energy: 729.5 kJ/mol
Entropy at 298.15 K (vibrations below 60 cm^-1 counted as 60): 574.1 J/(mol K)
Rotational constants (GHz): 0.702, 0.306, 0.250

**C=C/C=C(/C(=O)c1ccco1)C(C)(C)C, C13H16O2**

Vibrational wavenumbers, cm⁻¹: 32, 50, 66, 76, 121, 166, 171, 200, 211, 248, 250, 259, 281, 305, 317, 348, 374, 398, 408, 473, 514, 607, 608, 655, 680, 704, 773, 782, 802, 855, 883, 899, 899, 922, 938, 948, 951, 953, 966, 978, 1027, 1034, 1058, 1058, 1109, 1124, 1196, 1212, 1246, 1252, 1256, 1269, 1324, 1329, 1384, 1402, 1404, 1430, 1435, 1452, 1485, 1494, 1494, 1508, 1509, 1512, 1528, 1602, 1622, 1679, 1710, 3032, 3033, 3037, 3099, 3105, 3110, 3128, 3130, 3142, 3146, 3146, 3209, 3246, 3262, 3272, 3289
Zero-point energy: 679.5 kJ/mol
Entropy at 298.15 K (vibrations below 60 cm^-1 counted as 60): 515.2 J/(mol K)
Rotational constants (GHz): 0.839, 0.431, 0.344

**C=C/C=C(\C(=O)c1ccco1)C(C)(C)C, C13H16O2**

Vibrational wavenumbers, cm⁻¹: 27, 42, 60, 76, 123, 149, 164, 182, 202, 234, 271, 280, 298, 306, 318, 340, 355, 388, 412, 498, 513, 574, 607, 635, 668, 727, 753, 771, 822, 857, 889, 900, 905, 910, 928, 947, 957, 963, 966, 980, 1015, 1029, 1053, 1055, 1090, 1122, 1188, 1214, 1242, 1253, 1261, 1291, 1293, 1332, 1369, 1401, 1402, 1423, 1429, 1458, 1484, 1493, 1496, 1505, 1509, 1514, 1528, 1608, 1636, 1690, 1711, 3026, 3029, 3033, 3104, 3104, 3107, 3111, 3112, 3136, 3146, 3158, 3172, 3243, 3262, 3276, 3289
Zero-point energy: 678.3 kJ/mol
Entropy at 298.15 K (vibrations below 60 cm^-1 counted as 60): 516.9 J/(mol K)
Rotational constants (GHz): 0.770, 0.494, 0.395

**C=C/C=C(/C(=O)c1ccco1)P(C)C, C11H13O2P**

Vibrational wavenumbers, cm⁻¹: 31, 44, 67, 78, 130, 140, 159, 174, 179, 210, 218, 240, 244, 293, 320, 351, 369, 473, 547, 608, 632, 651, 678, 697, 728, 767, 774, 792, 834, 856, 894, 899, 900, 926, 936, 949, 957, 971, 977, 1034, 1037, 1108, 1118, 1201, 1220, 1258, 1311, 1315, 1319, 1327, 1339, 1429, 1449, 1462, 1473, 1480, 1489, 1508, 1600, 1606, 1671, 1699, 3034, 3036, 3122, 3122, 3127, 3135, 3144, 3146, 3180, 3244, 3262, 3274, 3288
Zero-point energy: 557.8 kJ/mol
Entropy at 298.15 K (vibrations below 60 cm^-1 counted as 60): 515.1 J/(mol K)
Rotational constants (GHz): 0.808, 0.443, 0.329